# Conformers (computed, isolated molecules, atoms numbered as in the SMILES, hydrogens last, from a machine-learned potential, ±0.4 kJ/mol)

## N#CCCC(=S)OCc1ccc(C(F)(F)F)cc1

| conformer | shape | ΔE (kJ/mol) |
| --- | --- | --- |
| 1 | C2-C3-C4-C5 -57°; C3-C4-C5-S6 -78°; C4-C5-O7-C8 -172°; C5-O7-C8-C9 172°; O7-C8-C9-C10 120° | 0.0 |
| 2 | C2-C3-C4-C5 53°; C3-C4-C5-S6 -150°; C4-C5-O7-C8 -175°; C5-O7-C8-C9 171°; O7-C8-C9-C10 118° | 2.9 |
| 3 | C2-C3-C4-C5 54°; C3-C4-C5-S6 -151°; C4-C5-O7-C8 -175°; C5-O7-C8-C9 169°; O7-C8-C9-C10 -63° | 3.0 |
| 4 | C2-C3-C4-C5 178°; C3-C4-C5-S6 104°; C4-C5-O7-C8 178°; C5-O7-C8-C9 -180°; O7-C8-C9-C10 100° | 8.0 |

## N#CCCC(=S)OCc1ccc(Cl)cc1

| conformer | shape | ΔE (kJ/mol) |
| --- | --- | --- |
| 1 | C2-C3-C4-C5 -58°; C3-C4-C5-S6 -79°; C4-C5-O7-C8 -172°; C5-O7-C8-C9 172°; O7-C8-C9-C10 -59° | 0.0 |
| 2 | C2-C3-C4-C5 66°; C3-C4-C5-S6 77°; C4-C5-O7-C8 177°; C5-O7-C8-C9 -77°; O7-C8-C9-C10 135° | 1.2 |
| 3 | C2-C3-C4-C5 55°; C3-C4-C5-S6 -152°; C4-C5-O7-C8 -175°; C5-O7-C8-C9 168°; O7-C8-C9-C10 -65° | 2.5 |

## N#CCCOC(=S)CC(=O)O

| conformer | shape | ΔE (kJ/mol) |
| --- | --- | --- |
| 1 | C2-C3-C4-O5 -64°; C3-C4-O5-C6 -177°; C4-O5-C6-S7 -3°; O5-C6-C8-C9 -74°; C6-C8-C9-O10 1° | 0.0 |
| 2 | C2-C3-C4-O5 66°; C3-C4-O5-C6 84°; C4-O5-C6-S7 10°; O5-C6-C8-C9 79°; C6-C8-C9-O10 4° | 0.1 |
| 3 | C2-C3-C4-O5 -57°; C3-C4-O5-C6 -79°; C4-O5-C6-S7 -8°; O5-C6-C8-C9 -54°; C6-C8-C9-O10 139° | 0.3 |
| 4 | C2-C3-C4-O5 58°; C3-C4-O5-C6 -162°; C4-O5-C6-S7 -10°; O5-C6-C8-C9 -41°; C6-C8-C9-O10 122° | 1.8 |
| 5 | C2-C3-C4-O5 179°; C3-C4-O5-C6 174°; C4-O5-C6-S7 4°; O5-C6-C8-C9 73°; C6-C8-C9-O10 0° | 2.0 |

## N#CCCOC(=S)CCCl

| conformer | shape | ΔE (kJ/mol) |
| --- | --- | --- |
| 1 | C2-C3-C4-O5 -175°; C3-C4-O5-C6 -83°; C4-O5-C6-S7 -3°; O5-C6-C8-C9 -115°; C6-C8-C9-Cl10 62° | 0.0 |
| 2 | C2-C3-C4-O5 -59°; C3-C4-O5-C6 -83°; C4-O5-C6-S7 -8°; O5-C6-C8-C9 -59°; C6-C8-C9-Cl10 -61° | 0.2 |
| 3 | C2-C3-C4-O5 -62°; C3-C4-O5-C6 -178°; C4-O5-C6-S7 -1°; O5-C6-C8-C9 -42°; C6-C8-C9-Cl10 -61° | 1.2 |
| 4 | C2-C3-C4-O5 -180°; C3-C4-O5-C6 -178°; C4-O5-C6-S7 -2°; O5-C6-C8-C9 -116°; C6-C8-C9-Cl10 63° | 2.0 |
| 5 | C2-C3-C4-O5 62°; C3-C4-O5-C6 -176°; C4-O5-C6-S7 -2°; O5-C6-C8-C9 -75°; C6-C8-C9-Cl10 179° | 2.7 |